A relaxed molecule, calculated positions (Å). Atoms in no particular order

atom x y z
H1 0.668 -1.069 -0.750
O2 -1.676 -0.108 -1.044
H3 0.432 -1.162 1.014
C4 0.360 -0.521 0.135
H5 -1.462 0.493 0.868
H6 1.262 1.504 -0.683
C7 -1.046 -0.014 -0.019
S8 1.463 0.876 0.480

Bonds of each atom but hydrogen, with their lengths:
O2: C7 1.207
C4: H1 1.086, H3 1.090, C7 1.503, S8 1.813
C7: O2 1.207, C4 1.503, H5 1.103
S8: C4 1.813, H6 1.337

Double bond: O2=C7

SMILES: O=CCS

Atoms in the order of the SMILES: O2, C7, C4, S8